# Calculated molecules in contact (gas phase, best geometry found, against the relaxed molecules far apart, machine-learned potential, ±0.1 kcal/mol)

pair,interaction energy (kcal/mol),closest contact
C=NCCC#N with CBr,-4.6,N···H 2.38 Å